## Calculated bonds broken and formed (gas phase, 298.15 K, bond dissociation enthalpies in kcal/mol, machine-learned potential, ±0.4 kcal/mol)

Fc1ccc[nH]1 + ammonia (N) → Nc1ccc(F)[nH]1 + hydrogen ([H][H]): ΔH 14.6 kcal/mol
  broken: C-H in Fc1ccc[nH]1 120.4, N-H in ammonia (N) 107.2
  formed: C-N in Nc1ccc(F)[nH]1 108.9, H-H in hydrogen ([H][H]) 104.1